Computed proton affinities (gas phase, 298.15 K, ±0.6 kcal/mol)

**COc1ccc2nc(SC)[nH]c2c1**

{"ion_formed": "COc1ccc2[nH+]c(SC)[nH]c2c1", "atom": "N", "proton_affinity_kcal_per_mol": 231.7}
{"ion_formed": "COc1ccc2nc([SH+]C)[nH]c2c1", "atom": "S", "proton_affinity_kcal_per_mol": 195.7}
{"ion_formed": "C[OH+]c1ccc2nc(SC)[nH]c2c1", "atom": "O", "proton_affinity_kcal_per_mol": 192.7}

**COc1ccc2nc[nH]c2c1**

{"ion_formed": "COc1ccc2[nH+]c[nH]c2c1", "atom": "N", "proton_affinity_kcal_per_mol": 230.5}
{"ion_formed": "C[OH+]c1ccc2nc[nH]c2c1", "atom": "O", "proton_affinity_kcal_per_mol": 190.1}

**COc1nc2ccc(-c3ccccc3)cc2[nH]1**

{"ion_formed": "COc1[nH]c2cc(-c3ccccc3)ccc2[nH+]1", "atom": "N", "proton_affinity_kcal_per_mol": 228.2}
{"ion_formed": "C[OH+]c1nc2ccc(-c3ccccc3)cc2[nH]1", "atom": "O", "proton_affinity_kcal_per_mol": 175.5}

**COc1nc2ccc(C(C)(C)C)cc2[nH]1**

{"ion_formed": "COc1[nH]c2cc(C(C)(C)C)ccc2[nH+]1", "atom": "N", "proton_affinity_kcal_per_mol": 229.9}
{"ion_formed": "C[OH+]c1nc2ccc(C(C)(C)C)cc2[nH]1", "atom": "O", "proton_affinity_kcal_per_mol": 177.0}